## Computed reaction energies (isolated molecules, 298.15 K, machine-learned potential, ±3 kJ/mol)

{"reaction": "C#CC1CCC(O)(OCC)CNC1 + ClCl ⇌ C#CC1(Cl)CCC(O)(OCC)CNC1 + Cl", "type": "chlorination of a saturated carbon", "heat_of_reaction_kj_per_mol": -120}
{"reaction": "C#CC1CCC(O)(OCC)CNC1 ⇌ C#CC1CC=C(OCC)CNC1 + O", "type": "loss of water", "heat_of_reaction_kj_per_mol": 60}
{"reaction": "C=CC1(C(C)C)CCCCO1 + C=CC=C ⇌ CC(C)C1(C2CC=CCC2)CCCCO1", "type": "Diels-Alder reaction with 1,3-butadiene", "heat_of_reaction_kj_per_mol": -143}
{"reaction": "C=CC1(C(C)C)CCCCO1 + Cl ⇌ CC(C)C1(CCCl)CCCCO1", "type": "addition of hydrogen chloride to the C=C bond", "heat_of_reaction_kj_per_mol": -55}
{"reaction": "CS(=O)(=O)c1cccc(OCc2ccccc2)c1 + ClCl ⇌ CS(=O)(=O)c1ccc(Cl)c(OCc2ccccc2)c1 + Cl", "type": "chlorination of the aromatic ring", "heat_of_reaction_kj_per_mol": -115}
{"reaction": "CS(=O)(=O)c1cccc(OCc2ccccc2)c1 + ClCl ⇌ CS(=O)(=O)c1cccc(OC(Cl)c2ccccc2)c1 + Cl", "type": "chlorination of a saturated carbon", "heat_of_reaction_kj_per_mol": -125}
{"reaction": "CC(=O)NC1CCCC(O)N1 ⇌ CC(=O)NC1CCCC(=O)N1 + [H][H]", "type": "loss of hydrogen from the alcohol", "heat_of_reaction_kj_per_mol": 11}
{"reaction": "CC(=O)NC1CCCC(O)N1 + O ⇌ CC(=O)O + NC1CCCC(O)N1", "type": "hydrolysis of the C(=O)-N bond", "heat_of_reaction_kj_per_mol": 18}
{"reaction": "Cc1cnccc1C(N)=O + O[N+](=O)[O-] ⇌ Cc1c(C(N)=O)ccnc1[N+](=O)[O-] + O", "type": "nitration of the aromatic ring with nitric acid", "heat_of_reaction_kj_per_mol": -109}
{"reaction": "Cc1cnccc1C(N)=O + O[N+](=O)[O-] ⇌ Cc1cncc([N+](=O)[O-])c1C(N)=O + O", "type": "nitration of the aromatic ring with nitric acid", "heat_of_reaction_kj_per_mol": -103}
{"reaction": "CCN(C=O)CC(=O)OC + ClCl ⇌ COC(=O)CN(C=O)CCCl + Cl", "type": "chlorination of a saturated carbon", "heat_of_reaction_kj_per_mol": -116}
{"reaction": "CCN(C=O)CC(=O)OC + O ⇌ CCN(C=O)CC(=O)O + CO", "type": "hydrolysis of the C(=O)-O bond", "heat_of_reaction_kj_per_mol": 18}